NaAlF4 clusters (±0.5 kcal/mol), calculated

{"isomer": "A", "shape": "compact", "neighbours per atom": "2.0", "relative energy (kcal/mol)": "0"}
{"isomer": "B", "shape": "long", "neighbours per atom": "2.3", "relative energy (kcal/mol)": "1"}
{"isomer": "C", "shape": "long", "neighbours per atom": "1.7", "relative energy (kcal/mol)": "15"}
{"isomer": "D", "shape": "flat", "neighbours per atom": "2.0", "relative energy (kcal/mol)": "77"}

Isomer A (Å):
6
AlNaF4
F       2.585      0.562     -0.259
Al      2.929      1.681     -1.515
F       3.874      0.567     -2.418
F       3.863      2.915     -0.954
Na      3.675     -1.077     -1.077
F       1.558      2.079     -2.334

Neighbours:
Al: 1 with 4 F
F: 2 with 1 Al and 1 Na, 2 with 1 Al
Na: 1 with 2 F

Isomer B (Å):
F 3.317 1.537 0.549
Al 2.930 1.935 -1.054
F 2.546 3.478 -1.431
F 4.264 1.199 -1.799
Na 3.543 -0.510 -0.452
F 1.802 0.699 -1.330

Neighbours:
Al: 1 with 4 F
F: 3 with 1 Al and 1 Na, 1 with 1 Al
Na: 1 with 3 F

Isomer C (Å):
F (-1.12, 0.25, 3.02); Na (-3.87, 0.03, -0.47); F (-2.33, -0.40, 0.72); F (0.32, -0.76, 0.86); Al (-1.05, -0.86, 1.79); F (-1.44, -2.40, 2.25)

Neighbours:
Al: 1 with 4 F
F: 3 with 1 Al, 1 with 1 Al and 1 Na
Na: 1 with 1 F